Geometry of CN(C)CN(C)/C=C\[SiH3], C6H16N2Si, calculated (isolated molecules, Å, at the energy minimum)

25
C6H16N2Si
H 0.4154 0.5976 2.6271
H -0.7492 1.6916 1.8474
H -0.9774 -0.0709 1.7659
H 0.4782 0.6517 -1.4977
H 2.2877 1.4375 1.4324
N 0.5733 0.6421 0.5598
C 1.6332 1.6345 0.5850
Si 1.7625 -1.6332 0.2887
H -3.2130 -0.4281 -1.4697
H 2.5265 -2.9072 0.1557
C -0.2070 0.7958 -0.6503
C -1.0510 -1.4890 -0.6271
C -0.2367 0.7234 1.7649
H -0.0677 -3.2235 -0.2682
N -1.3056 -0.1325 -0.6952
H -1.9295 -2.0694 -0.8886
H -0.6339 1.8075 -0.7236
H 1.2346 2.6541 0.6749
H -2.0958 0.3309 -2.6139
H -2.7521 1.2612 -1.2548
H 2.4954 -0.6993 -0.5921
C 0.0657 -2.1461 -0.2498
H 1.9173 -1.2748 1.7169
H 2.2223 1.5660 -0.3276
C -2.3933 0.2800 -1.5602

Rotational constants (GHz): 1.616, 1.240, 0.846